**Computed bond lengths and angles (gas phase, atoms numbered as in the SMILES, hydrogens last)**

**C#C[C@@H]1CCC[C@H](O)N1**

| bond | length (Å) |
| --- | --- |
| C1#C2 | 1.205 |
| C2-C3 | 1.463 |
| C3-C4 | 1.527 |
| C4-C5 | 1.523 |
| C5-C6 | 1.525 |
| C6-C7 | 1.517 |
| C7-O8 | 1.405 |
| C7-N9 | 1.455 |
| N9-C3 | 1.466 |
| C1-H10 | 1.061 |
| C3-H11 | 1.102 |
| C4-H12 | 1.090 |
| C4-H13 | 1.091 |
| C5-H14 | 1.090 |
| C5-H15 | 1.094 |
| C6-H16 | 1.093 |
| C6-H17 | 1.090 |
| C7-H18 | 1.099 |
| O8-H19 | 0.962 |
| N9-H20 | 1.013 |

| angle | value (degrees) |
| --- | --- |
| C1-C2-C3 | 179.6 |
| C2-C3-C4 | 111.8 |
| C2-C3-N9 | 109.6 |
| C4-C3-N9 | 109.1 |
| C3-C4-C5 | 109.8 |
| C4-C5-C6 | 110.5 |
| C5-C6-C7 | 110.9 |
| C6-C7-O8 | 112.7 |
| C6-C7-N9 | 109.1 |
| O8-C7-N9 | 108.5 |
| C7-N9-C3 | 112.6 |

**OCc1cccc(O[C@@H]2CC[C@@H]3CCCC[C@@H]3C2)c1**

| bond | length (Å) |
| --- | --- |
| O1-C2 | 1.421 |
| C2-C3 | 1.505 |
| C3:C4 | 1.398 |
| C4:C5 | 1.384 |
| C5:C6 | 1.396 |
| C6:C7 | 1.391 |
| C7-O8 | 1.359 |
| O8-C9 | 1.433 |
| C9-C10 | 1.519 |
| C10-C11 | 1.524 |
| C11-C12 | 1.528 |
| C12-C13 | 1.529 |
| C13-C14 | 1.526 |
| C14-C15 | 1.525 |
| C15-C16 | 1.524 |
| C16-C17 | 1.531 |
| C17-C18 | 1.532 |
| C7:C19 | 1.398 |
| C19:C3 | 1.386 |
| C18-C9 | 1.526 |
| C17-C12 | 1.536 |
| O1-H20 | 0.959 |
| C2-H21 | 1.093 |
| C2-H22 | 1.089 |
| C4-H23 | 1.081 |
| C5-H24 | 1.081 |
| C6-H25 | 1.079 |
| C9-H26 | 1.093 |
| C10-H27 | 1.093 |
| C10-H28 | 1.090 |
| C11-H29 | 1.092 |
| C11-H30 | 1.091 |
| C12-H31 | 1.097 |
| C13-H32 | 1.093 |
| C13-H33 | 1.094 |
| C14-H34 | 1.091 |
| C14-H35 | 1.093 |
| C15-H36 | 1.091 |
| C15-H37 | 1.095 |
| C16-H38 | 1.091 |
| C16-H39 | 1.093 |
| C17-H40 | 1.096 |
| C18-H41 | 1.094 |
| C18-H42 | 1.092 |
| C19-H43 | 1.082 |

| angle | value (degrees) |
| --- | --- |
| O1-C2-C3 | 112.7 |
| C2-C3-C4 | 120.1 |
| C2-C3-C19 | 120.4 |
| C4-C3-C19 | 119.5 |
| C3-C4-C5 | 119.5 |
| C4-C5-C6 | 121.2 |
| C5-C6-C7 | 119.2 |
| C6-C7-O8 | 125.1 |
| C6-C7-C19 | 119.6 |
| O8-C7-C19 | 115.2 |
| C7-O8-C9 | 118.9 |
| O8-C9-C10 | 105.8 |
| O8-C9-C18 | 112.2 |
| C10-C9-C18 | 111.5 |

**C[C@@]12C[C@@H]([C@H](Nc3cc(F)cc4nn[nH]c34)B(O)O)[C@@H]1CCN2**

| bond | length (Å) |
| --- | --- |
| C1-C2 | 1.508 |
| C2-C3 | 1.550 |
| C3-C4 | 1.552 |
| C4-C5 | 1.526 |
| C5-N6 | 1.467 |
| N6-C7 | 1.399 |
| C7:C8 | 1.387 |
| C8:C9 | 1.401 |
| C9-F10 | 1.345 |
| C9:C11 | 1.368 |
| C11:C12 | 1.401 |
| C12:N13 | 1.374 |
| N13:N14 | 1.291 |
| N14:N15 | 1.345 |
| N15:C16 | 1.369 |
| C5-B17 | 1.587 |
| B17-O18 | 1.354 |
| B17-O19 | 1.364 |
| C4-C20 | 1.548 |
| C20-C21 | 1.523 |
| C21-C22 | 1.536 |
| C22-N23 | 1.467 |
| C20-C2 | 1.572 |
| N23-C2 | 1.462 |
| C16:C7 | 1.413 |
| C16:C12 | 1.402 |
| C1-H24 | 1.090 |
| C1-H25 | 1.089 |
| C1-H26 | 1.092 |
| C3-H27 | 1.089 |
| C3-H28 | 1.092 |
| C4-H29 | 1.094 |
| C5-H30 | 1.098 |
| N6-H31 | 1.010 |
| C8-H32 | 1.081 |
| C11-H33 | 1.078 |
| N15-H34 | 1.007 |
| O18-H35 | 0.963 |
| O19-H36 | 0.961 |
| C20-H37 | 1.090 |
| C21-H38 | 1.092 |
| C21-H39 | 1.091 |
| C22-H40 | 1.092 |
| C22-H41 | 1.087 |
| N23-H42 | 1.014 |

| angle | value (degrees) |
| --- | --- |
| C1-C2-C3 | 115.9 |
| C1-C2-C20 | 118.3 |
| C1-C2-N23 | 111.7 |
| C3-C2-C20 | 89.5 |
| C3-C2-N23 | 112.1 |
| C20-C2-N23 | 107.5 |
| C2-C3-C4 | 90.4 |
| C3-C4-C5 | 115.1 |
| C3-C4-C20 | 90.3 |
| C5-C4-C20 | 115.0 |
| C4-C5-N6 | 108.0 |
| C4-C5-B17 | 108.4 |
| N6-C5-B17 | 109.7 |
| C5-N6-C7 | 120.2 |

**Cc1ncccc1O[C@@H]1C[C@@](/C=N/O)(N(C)C)C[C@H]1C**

| bond | length (Å) |
| --- | --- |
| C1-C2 | 1.497 |
| C2:N3 | 1.329 |
| N3:C4 | 1.341 |
| C4:C5 | 1.381 |
| C5:C6 | 1.394 |
| C6:C7 | 1.385 |
| C7-O8 | 1.358 |
| O8-C9 | 1.423 |
| C9-C10 | 1.540 |
| C10-C11 | 1.543 |
| C11-C12 | 1.511 |
| C12=N13 | 1.272 |
| N13-O14 | 1.404 |
| C11-N15 | 1.472 |
| N15-C16 | 1.456 |
| N15-C17 | 1.455 |
| C11-C18 | 1.539 |
| C18-C19 | 1.523 |
| C19-C20 | 1.517 |
| C7:C2 | 1.409 |
| C19-C9 | 1.524 |
| C1-H21 | 1.090 |
| C1-H22 | 1.090 |
| C1-H23 | 1.086 |
| C4-H24 | 1.081 |
| C5-H25 | 1.080 |
| C6-H26 | 1.079 |
| C9-H27 | 1.096 |
| C10-H28 | 1.089 |
| C10-H29 | 1.088 |
| C12-H30 | 1.089 |
| O14-H31 | 0.960 |
| C16-H32 | 1.087 |
| C16-H33 | 1.089 |
| C16-H34 | 1.099 |
| C17-H35 | 1.089 |
| C17-H36 | 1.087 |
| C17-H37 | 1.099 |
| C18-H38 | 1.090 |
| C18-H39 | 1.094 |
| C19-H40 | 1.093 |
| C20-H41 | 1.090 |
| C20-H42 | 1.090 |
| C20-H43 | 1.091 |

| angle | value (degrees) |
| --- | --- |
| C1-C2-N3 | 118.4 |
| C1-C2-C7 | 119.7 |
| N3-C2-C7 | 121.9 |
| C2-N3-C4 | 118.7 |
| N3-C4-C5 | 123.0 |
| C4-C5-C6 | 119.0 |
| C5-C6-C7 | 118.1 |
| C6-C7-O8 | 125.3 |
| C6-C7-C2 | 119.3 |
| O8-C7-C2 | 115.4 |
| C7-O8-C9 | 117.8 |
| O8-C9-C10 | 114.2 |
| O8-C9-C19 | 107.8 |
| C10-C9-C19 | 106.2 |